# Conformers (calculated, gas phase, atoms numbered as in the SMILES, hydrogens last, from a machine-learned potential, ±0.004 eV)

## CN(C)[C@H]1CSC[C@@H](C(=O)NC2CCCC2)C1

conformer: shape | energy above the lowest (eV)
- 1: C1-N2-C4-C5 70°; C7-C8-C9-O10 64°; C8-C9-N11-C12 179°; C9-N11-C12-C13 -76°; N2 on C4 equatorial; C9 on C8 equatorial | 0.000
- 2: C1-N2-C4-C5 70°; C7-C8-C9-O10 33°; C8-C9-N11-C12 -175°; C9-N11-C12-C13 -177°; N2 on C4 equatorial; C9 on C8 equatorial | 0.007
- 3: C1-N2-C4-C5 70°; C7-C8-C9-O10 47°; C8-C9-N11-C12 -176°; C9-N11-C12-C13 71°; N2 on C4 equatorial; C9 on C8 equatorial | 0.015
- 4: C1-N2-C4-C5 -73°; C7-C8-C9-O10 64°; C8-C9-N11-C12 -179°; C9-N11-C12-C13 88°; N2 on C4 equatorial; C9 on C8 equatorial | 0.016
- 5: C1-N2-C4-C5 -166°; C7-C8-C9-O10 44°; C8-C9-N11-C12 -175°; C9-N11-C12-C13 -176°; N2 on C4 equatorial; C9 on C8 equatorial | 0.044

## CN(C)[C@H]1CSC[C@H]1/C(=N/O)NS(=O)(=O)c1ncsn1

- 1: C1-N2-C4-C5 166°; C7-C8-C9-N10 -33°; C9-N10-O11-H33 -166°; C8-C9-N12-S13 -135°; C9-N12-S13-O14 18°; hydrogen bond N12-H···N2 1.79 Å | 0.000
- 2: C1-N2-C4-C5 173°; C7-C8-C9-N10 -126°; C9-N10-O11-H33 -178°; C8-C9-N12-S13 -99°; C9-N12-S13-O14 -134° | 0.070
- 3: C1-N2-C4-C5 107°; C7-C8-C9-N10 -94°; C9-N10-O11-H33 164°; C8-C9-N12-S13 138°; C9-N12-S13-O14 -153°; hydrogen bond N12-H···N2 1.81 Å | 0.092
- 4: C1-N2-C4-C5 81°; C7-C8-C9-N10 -76°; C9-N10-O11-H33 177°; C8-C9-N12-S13 -154°; C9-N12-S13-O14 -74°; hydrogen bond N12-H···N2 1.72 Å | 0.127
- 5: C1-N2-C4-C5 81°; C7-C8-C9-N10 -77°; C9-N10-O11-H33 176°; C8-C9-N12-S13 -153°; C9-N12-S13-O14 154°; hydrogen bond N12-H···N2 1.72 Å | 0.129

## CN(C)[C@H]1CSC[C@H]1/C(=N\O)NS(=O)(=O)c1ncsn1

- 1: C1-N2-C4-C5 59°; C7-C8-C9-N10 -72°; C9-N10-O11-H33 177°; C8-C9-N12-S13 -180°; C9-N12-S13-O14 59°; hydrogen bond N12-H···N2 1.91 Å | 0.000
- 2: C1-N2-C4-C5 -178°; C7-C8-C9-N10 -72°; C9-N10-O11-H33 178°; C8-C9-N12-S13 -179°; C9-N12-S13-O14 -171°; hydrogen bond N12-H···N2 1.91 Å | 0.019
- 3: C1-N2-C4-C5 89°; C7-C8-C9-N10 -101°; C9-N10-O11-H33 177°; C8-C9-N12-S13 167°; C9-N12-S13-O14 -163°; hydrogen bond N12-H···N2 1.77 Å | 0.049
- 4: C1-N2-C4-C5 82°; C7-C8-C9-N10 -95°; C9-N10-O11-H33 177°; C8-C9-N12-S13 179°; C9-N12-S13-O14 56°; hydrogen bond N12-H···N2 1.80 Å | 0.070
- 5: C1-N2-C4-C5 54°; C7-C8-C9-N10 -118°; C9-N10-O11-H33 -176°; C8-C9-N12-S13 -170°; C9-N12-S13-O14 -61° | 0.089

## CN(C)[C@H]1CSC[C@@H]1/C(=N\O)NS(=O)(=O)c1ncsn1

- 1: C1-N2-C4-C5 -65°; C7-C8-C9-N10 73°; C9-N10-O11-H33 -179°; C8-C9-N12-S13 174°; C9-N12-S13-O14 -54°; hydrogen bond N12-H···N2 1.96 Å | 0.000
- 2: C1-N2-C4-C5 167°; C7-C8-C9-N10 160°; C9-N10-O11-H33 -173°; C8-C9-N12-S13 -169°; C9-N12-S13-O14 165° | 0.087
- 3: C1-N2-C4-C5 72°; C7-C8-C9-N10 -67°; C9-N10-O11-H33 179°; C8-C9-N12-S13 33°; C9-N12-S13-O14 -59° | 0.099
- 4: C1-N2-C4-C5 39°; C7-C8-C9-N10 142°; C9-N10-O11-H33 179°; C8-C9-N12-S13 162°; C9-N12-S13-O14 -164° | 0.132
- 5: C1-N2-C4-C5 74°; C7-C8-C9-N10 13°; C9-N10-O11-H33 174°; C8-C9-N12-S13 178°; C9-N12-S13-O14 -169°; hydrogen bond N12-H···N2 1.76 Å | 0.167

## CN(C)[C@H]1CSC[C@H]2CCC[C@H]21

- 1: C1-N2-C4-C5 57°; N2 on C4 equatorial; C9 on C8 equatorial; C11 on C12 axial | 0.000
- 2: C1-N2-C4-C5 -42°; N2 on C4 equatorial; C9 on C8 equatorial; C11 on C12 axial | 0.050
- 3: C1-N2-C4-C5 171°; N2 on C4 equatorial; C9 on C8 equatorial; C11 on C12 axial | 0.062
- 4: C1-N2-C4-C5 58° | 0.125
- 5: C1-N2-C4-C5 -48° | 0.163

## CN(C)[C@H]1CSC[C@@H]2CCC[C@H]21

- 1: C1-N2-C4-C5 21°; N2 on C4 axial; C9 on C8 equatorial; C11 on C12 equatorial | 0.000
- 2: C1-N2-C4-C5 75°; N2 on C4 axial; C9 on C8 equatorial; C11 on C12 equatorial | 0.042
- 3: C1-N2-C4-C5 180°; N2 on C4 axial; C9 on C8 equatorial; C11 on C12 equatorial | 0.053
- 4: C1-N2-C4-C5 72° | 0.147